**Tautomeric equilibria (calculated, gas phase, 298.15 K, from a machine-learned potential, ±1.9 kJ/mol)**

tautomer A,tautomer B,ΔH (A to B) (kJ/mol),ΔG (A to B) (kJ/mol)
O=C=COC(F)(F)F,OC#COC(F)(F)F,145.8,142.8
O=C=Cc1ccc(C(F)(F)F)cc1,OC#Cc1ccc(C(F)(F)F)cc1,129.3,125.0
O=C=Cc1ccc(F)cc1,OC#Cc1ccc(F)cc1,126.7,121.3